Calculated positions (Å), relaxed molecules. Atoms in the order of the SMILES, hydrogens last

23
C9H13N
C -0.025 -1.798 -0.668
C 0.041 -0.471 -0.506
C 0.796 0.348 -1.469
C 2.000 0.067 -1.993
C 2.773 -1.089 -1.665
N 3.440 -2.008 -1.432
C -0.644 0.286 0.624
C -1.278 -0.664 1.634
C 0.393 1.151 1.347
C -1.745 1.186 0.050
H 0.454 -2.282 -1.507
H -0.564 -2.430 0.020
H 0.355 1.290 -1.770
H 2.456 0.744 -2.701
H -2.067 -1.263 1.181
H -0.538 -1.336 2.067
H -1.723 -0.084 2.443
H 0.846 1.880 0.676
H -0.080 1.695 2.165
H 1.191 0.533 1.761
H -2.492 0.594 -0.479
H -2.242 1.721 0.861
H -1.349 1.933 -0.637

SMILES: C=C(/C=C\C#N)C(C)(C)C


22
C8H12OS
C -3.364 0.004 1.392
C -2.400 -0.108 0.465
C -1.015 -0.394 0.847
C -0.047 -0.765 0.003
C 1.364 -1.009 0.416
C 2.343 -0.080 -0.283
C 3.793 -0.244 0.091
O 1.977 0.740 -1.095
S -2.831 0.024 -1.247
C -1.846 1.463 -1.727
H -3.135 -0.149 2.438
H -4.383 0.231 1.117
H -0.791 -0.282 1.903
H -0.279 -0.877 -1.048
H 1.489 -0.892 1.496
H 1.673 -2.033 0.184
H 4.117 -1.266 -0.106
H 4.403 0.454 -0.473
H 3.921 -0.066 1.160
H -0.783 1.293 -1.571
H -2.172 2.341 -1.175
H -2.034 1.615 -2.787

SMILES: C=C(/C=C/CC(C)=O)SC